# Vibrations (calculated, gas phase, harmonic)

## NC[C@H](O)C(=O)OCC=O, C5H9NO4

Vibrational wavenumbers, cm⁻¹: 49, 87, 102, 129, 160, 200, 236, 288, 304, 331, 358, 430, 500, 577, 658, 720, 781, 803, 862, 877, 896, 943, 985, 1078, 1103, 1117, 1141, 1195, 1211, 1273, 1297, 1352, 1376, 1396, 1408, 1413, 1447, 1459, 1499, 1672, 1792, 1826, 2953, 3037, 3059, 3094, 3110, 3117, 3516, 3610, 3738
Zero-point energy: 398 kJ/mol
Entropy at 298.15 K (vibrations below 60 cm^-1 counted as 60): 422.7 J/(mol K)
Rotational constants (GHz): 2.160, 1.025, 0.854

## NCCOC(=O)[C@H](O)Br, C4H8BrNO3

Vibrational wavenumbers, cm⁻¹: 46, 51, 95, 140, 163, 238, 269, 286, 306, 376, 438, 511, 542, 582, 730, 784, 825, 876, 896, 933, 1010, 1068, 1128, 1147, 1219, 1233, 1272, 1310, 1343, 1390, 1399, 1418, 1476, 1493, 1497, 1670, 1791, 3054, 3080, 3106, 3146, 3173, 3500, 3588, 3713
Zero-point energy: 349 kJ/mol
Entropy at 298.15 K (vibrations below 60 cm^-1 counted as 60): 424.7 J/(mol K)
Rotational constants (GHz): 1.563, 0.796, 0.582

## NCOC(=O)[C@H](O)Br, C3H6BrNO3

Vibrational wavenumbers, cm⁻¹: 40, 87, 95, 152, 196, 286, 315, 382, 404, 472, 518, 588, 747, 789, 797, 897, 934, 971, 1129, 1205, 1224, 1260, 1274, 1345, 1391, 1424, 1482, 1517, 1682, 1782, 3101, 3165, 3169, 3546, 3638, 3712
Zero-point energy: 273 kJ/mol
Entropy at 298.15 K (vibrations below 60 cm^-1 counted as 60): 402.4 J/(mol K)
Rotational constants (GHz): 2.177, 0.778, 0.623

## NCOC(=O)[C@H](O)CN, C4H10N2O3

Vibrational wavenumbers, cm⁻¹: 47, 69, 120, 125, 195, 224, 265, 327, 355, 425, 437, 444, 522, 587, 639, 775, 808, 858, 884, 888, 895, 950, 1007, 1102, 1146, 1183, 1214, 1254, 1280, 1292, 1345, 1386, 1399, 1402, 1424, 1467, 1491, 1508, 1662, 1673, 1766, 3010, 3069, 3112, 3121, 3179, 3502, 3548, 3591, 3644, 3749
Zero-point energy: 421 kJ/mol
Entropy at 298.15 K (vibrations below 60 cm^-1 counted as 60): 411.8 J/(mol K)
Rotational constants (GHz): 2.996, 0.992, 0.865

## NCOC(=O)[C@H](O)CO, C4H9NO4

Vibrational wavenumbers, cm⁻¹: 43, 82, 94, 143, 149, 218, 297, 342, 374, 400, 427, 500, 508, 585, 656, 790, 840, 894, 917, 934, 945, 1034, 1094, 1152, 1203, 1231, 1257, 1261, 1291, 1355, 1383, 1390, 1419, 1431, 1472, 1507, 1518, 1681, 1776, 3023, 3041, 3100, 3130, 3163, 3543, 3635, 3727, 3810
Zero-point energy: 387 kJ/mol
Entropy at 298.15 K (vibrations below 60 cm^-1 counted as 60): 411.5 J/(mol K)
Rotational constants (GHz): 2.801, 0.973, 0.831